# Heats of reaction, calculated (gas phase, 298.15 K, from a machine-learned potential, ±0.6 kcal/mol)

reaction: heat of reaction (kcal/mol) | Gibbs energy of reaction (kcal/mol)
- Fc1cc(Br)no1 + hydrogen chloride, Cl -> Fc1cc(Cl)no1 + hydrogen bromide, Br: 1.0 | 1.0
- Fc1cc(Br)no1 + nitric acid, O[N+](=O)[O-] -> O=[N+]([O-])c1c(Br)noc1F + water, O: -17.7 | -16.4
- CSCC=CS(C)(=O)=O + hydrogen, [H][H] -> CSCCCS(C)(=O)=O: -30.6 | -21.8
- CSCC=CS(C)(=O)=O + methane, C -> CC=CS(C)(=O)=O + dimethyl sulfide, CSC: 3.1 | 1.2
- CS(=O)C(=O)C1CO1 + chlorine, ClCl -> CS(=O)C(=O)C1(Cl)CO1 + hydrogen chloride, Cl: -26.0 | -25.8
- CS(=O)C(=O)C1CO1 + water, O -> CS(=O)C(=O)C(O)CO: -26.7 | -15.6
- CC(S)CCC#N + water, O -> CC(S)CCC(N)=O: -17.5 | -6.2
- CC(S)CCC#N + chlorine, ClCl -> CC(S)(Cl)CCC#N + hydrogen chloride, Cl: -28.6 | -28.0
- CC(=O)OCSCO -> CC(=O)OCSC=O + hydrogen, [H][H]: 15.6 | 6.4
- CC(=O)OCSCO + chlorine, ClCl -> O=C(CCl)OCSCO + hydrogen chloride, Cl: -22.4 | -21.5